Reaction enthalpies from bond strengths, computed (isolated molecules, 298.15 K, bond dissociation enthalpies in kcal/mol, ±0.5 kcal/mol)

CSCC=CC1CC1 + Br → CBr + SCC=CC1CC1; broken C-S in CSCC=CC1CC1 73.9, Br-H in Br 87.2; formed C-Br in CBr 70.2, S-H in SCC=CC1CC1 86.5; ΔH 161.1 - 156.7 = 4.4 kcal/mol